Computed torsional energies of CC(=N)c1ccncc1 (isolated molecules, the rest relaxed at each angle, atoms numbered as in the SMILES, hydrogens last, ±0.4 kJ/mol):

C1-C2-C4-C5 angle (degrees),energy (kJ/mol)
-150,0.0
-120,3.4
-90,7.4
-60,3.2
-30,0.0
0,1.2
30,0.0
60,3.2
90,7.4
120,3.4
150,0.0
180,1.2